Computed reaction enthalpies from bond strengths (isolated molecules, 298.15 K, bond dissociation enthalpies in kcal/mol, from a machine-learned potential, ±0.5 kcal/mol):

OC(Cl)C1CCC1 + O -> OC(O)C1CCC1 + Cl; broken C-Cl in OC(Cl)C1CCC1 84.1, O-H in O 118.6; formed C-O in OC(O)C1CCC1 98.8, Cl-H in Cl 103.0; ΔH 202.7 - 201.8 = 0.9 kcal/mol

C=C(C)C(O)S + Br -> C=C(C)Br + OCS; broken C-C in C=C(C)C(O)S 92.6, Br-H in Br 87.2; formed C-Br in C=C(C)Br 79.0, C-H in OCS 92.9; ΔH 179.8 - 171.9 = 7.9 kcal/mol

CC(=O)NC(O)S + OO -> OC(O)S + CC(=O)NO; broken C-N in CC(=O)NC(O)S 92.4, O-O in OO 50.1; formed C-O in OC(O)S 94.5, N-O in CC(=O)NO 70.3; ΔH 142.5 - 164.8 = -22.3 kcal/mol